Computed geometry and vibrations (gas phase, Å, at the energy minimum)

CC#C/C=C\[C@H]1C[C@H]1C(C)=O, C10H12O

Harmonic vibrations (cm^-1): 16, 26, 55, 67, 118, 132, 173, 210, 229, 280, 334, 365, 390, 400, 548, 592, 622, 645, 744, 760, 776, 845, 880, 913, 960, 991, 1006, 1052, 1054, 1057, 1080, 1104, 1129, 1141, 1190, 1199, 1224, 1274, 1348, 1386, 1419, 1429, 1456, 1473, 1484, 1487, 1491, 1492, 1667, 1758, 2292, 3042, 3046, 3112, 3118, 3122, 3147, 3165, 3174, 3177, 3184, 3202, 3247
Zero-point energy: 499.4 kJ/mol
Entropy at 298.15 K (vibrations below 60 cm^-1 counted as 60): 467.4 J/(mol K)
Rotational constants (GHz): 2.173, 0.467, 0.460

23
C10H12O
H 2.8725 -1.2822 -2.7664
C -0.5534 1.2562 -0.2601
H -0.3852 -0.8276 4.7999
H -0.3856 1.9600 -1.0636
C -1.3298 -0.5972 4.3099
C -0.6148 -0.1687 -0.6106
H -0.6661 2.7867 1.1646
C 2.7634 -0.3192 -2.2663
H -1.3445 0.1863 -2.6571
H -1.9614 -0.0711 5.0234
C -0.7063 1.7196 0.9914
C -0.9265 0.8933 2.1330
H -1.7231 -1.4893 -2.0079
C 1.3253 0.1219 -2.3230
H -1.8173 -1.5359 4.0530
H -0.8213 -0.8300 0.2192
H 3.0646 -0.4585 -1.2276
H 3.3981 0.4196 -2.7446
C -1.1099 0.2170 3.1192
O 0.9904 1.1528 -2.8712
H 0.7017 -1.7622 -1.4106
C -1.1150 -0.6001 -1.9526
C 0.3442 -0.7715 -1.6519

CC#C/C=C\[C@H]1C[C@@H]1C(F)F, C9H10F2

Harmonic vibrations (cm^-1): 32, 57, 67, 77, 112, 153, 198, 226, 287, 306, 372, 411, 450, 528, 550, 642, 690, 748, 793, 802, 834, 969, 983, 985, 1026, 1056, 1056, 1062, 1089, 1102, 1117, 1149, 1168, 1184, 1232, 1254, 1338, 1389, 1414, 1417, 1424, 1463, 1490, 1493, 1515, 1667, 2298, 3046, 3091, 3119, 3126, 3149, 3154, 3159, 3176, 3195, 3244
Zero-point energy: 437.4 kJ/mol
Entropy at 298.15 K (vibrations below 60 cm^-1 counted as 60): 452.5 J/(mol K)
Rotational constants (GHz): 1.317, 0.907, 0.582

21
C9H10F2
H -1.3083 3.1910 2.0539
C 1.6464 -1.8641 -0.3776
C 0.6588 -1.0309 0.3891
H -0.2347 -1.7266 -1.4913
H 1.0126 -0.1021 0.8119
C -0.2446 1.7707 -0.6421
H 0.9204 2.0950 -2.4095
H 2.6551 -1.4856 -0.4463
H 1.5484 -2.9376 -0.3223
H 0.0161 -1.9824 2.2271
H -2.1788 1.6606 1.8945
F -1.4483 -0.9182 1.4198
H -2.7026 3.0791 0.9814
C -0.9598 2.1449 0.2577
C 0.5640 -1.1064 -1.1043
H 1.5342 -0.1507 -2.8197
C 0.5789 1.3341 -1.7194
C 0.9332 0.0588 -1.9424
F -0.8001 -2.8568 0.6448
C -1.8335 2.5411 1.3556
C -0.3570 -1.7140 1.2390